Bond lengths and angles, calculated (gas phase, atoms numbered as in the SMILES, hydrogens last):

C=CC/C=C\C=N/CN

| bond | length (Å) |
| --- | --- |
| C1=C2 | 1.332 |
| C2-C3 | 1.506 |
| C3-C4 | 1.497 |
| C4=C5 | 1.342 |
| C5-C6 | 1.463 |
| C6=N7 | 1.278 |
| N7-C8 | 1.463 |
| C8-N9 | 1.444 |

| angle | value (degrees) |
| --- | --- |
| C1-C2-C3 | 125.3 |
| C2-C3-C4 | 113.8 |
| C3-C4-C5 | 127.0 |
| C4-C5-C6 | 124.2 |
| C5-C6-N7 | 127.2 |
| C6-N7-C8 | 118.9 |
| N7-C8-N9 | 113.1 |

COc1cc(/C=N\O)ccc1/N=N/c1ccccc1

| bond | length (Å) |
| --- | --- |
| C1-O2 | 1.417 |
| O2-C3 | 1.351 |
| C3:C4 | 1.393 |
| C4:C5 | 1.400 |
| C5-C6 | 1.465 |
| C6=N7 | 1.282 |
| N7-O8 | 1.399 |
| C5:C9 | 1.401 |
| C9:C10 | 1.382 |
| C10:C11 | 1.393 |
| C11-N12 | 1.416 |
| N12=N13 | 1.254 |
| N13-C14 | 1.421 |
| C14:C15 | 1.397 |
| C15:C16 | 1.386 |
| C16:C17 | 1.396 |
| C17:C18 | 1.389 |
| C18:C19 | 1.390 |
| C11:C3 | 1.407 |
| C19:C14 | 1.392 |

| angle | value (degrees) |
| --- | --- |
| C1-O2-C3 | 117.1 |
| O2-C3-C4 | 123.2 |
| O2-C3-C11 | 116.8 |
| C4-C3-C11 | 120.0 |
| C3-C4-C5 | 120.2 |
| C4-C5-C6 | 124.9 |
| C4-C5-C9 | 119.3 |
| C6-C5-C9 | 115.8 |
| C5-C6-N7 | 133.3 |
| C6-N7-O8 | 113.7 |
| C5-C9-C10 | 120.6 |
| C9-C10-C11 | 120.5 |
| C10-C11-N12 | 123.8 |
| C10-C11-C3 | 119.4 |

CS[C@@H]1CCC[C@@H]2CCCC[C@H]2CS1

| bond | length (Å) |
| --- | --- |
| C1-S2 | 1.797 |
| S2-C3 | 1.817 |
| C3-C4 | 1.530 |
| C4-C5 | 1.532 |
| C5-C6 | 1.539 |
| C6-C7 | 1.536 |
| C7-C8 | 1.532 |
| C8-C9 | 1.523 |
| C9-C10 | 1.523 |
| C10-C11 | 1.523 |
| C11-C12 | 1.529 |
| C12-C13 | 1.528 |
| C13-S14 | 1.813 |
| S14-C3 | 1.811 |
| C12-C7 | 1.534 |

| angle | value (degrees) |
| --- | --- |
| C1-S2-C3 | 100.2 |
| S2-C3-C4 | 106.0 |
| S2-C3-S14 | 113.9 |
| C4-C3-S14 | 116.2 |
| C3-C4-C5 | 117.1 |
| C4-C5-C6 | 117.2 |
| C5-C6-C7 | 117.6 |
| C6-C7-C8 | 110.4 |
| C6-C7-C12 | 114.5 |
| C8-C7-C12 | 109.0 |
| C7-C8-C9 | 112.2 |
| C8-C9-C10 | 111.0 |
| C9-C10-C11 | 110.8 |
| C10-C11-C12 | 111.9 |